**Computed conformers (gas phase, atoms numbered as in the SMILES, hydrogens last, machine-learned potential, ±0.1 kcal/mol)**

**CC(=O)C[C@H]1CC[C@@H](C(=O)O)C1=O**

{"conformer": "1", "shape": "C1-C2-C4-C5 177°; C2-C4-C5-C6 -65°; C7-C8-C9-O10 -17°; C8-C9-O11-H25 -13°; hydrogen bond O11-H···O13 1.97 Å", "delta_e_kcal_per_mol": 0.00}
{"conformer": "2", "shape": "C1-C2-C4-C5 -171°; C2-C4-C5-C6 75°; C7-C8-C9-O10 -17°; C8-C9-O11-H25 -12°; hydrogen bond O11-H···O13 1.90 Å", "delta_e_kcal_per_mol": 0.41}
{"conformer": "3", "shape": "C1-C2-C4-C5 149°; C2-C4-C5-C6 169°; C7-C8-C9-O10 -19°; C8-C9-O11-H25 -12°; hydrogen bond O11-H···O13 1.87 Å", "delta_e_kcal_per_mol": 0.76}
{"conformer": "4", "shape": "C1-C2-C4-C5 -175°; C2-C4-C5-C6 71°; C7-C8-C9-O10 75°; C8-C9-O11-H25 178°", "delta_e_kcal_per_mol": 1.24}
{"conformer": "5", "shape": "C1-C2-C4-C5 -173°; C2-C4-C5-C6 73°; C7-C8-C9-O10 -121°; C8-C9-O11-H25 180°", "delta_e_kcal_per_mol": 1.77}

**CC(=O)C[C@H]1CC[C@H](C(C)=O)C1=O**

{"conformer": "1", "shape": "C1-C2-C4-C5 178°; C2-C4-C5-C6 -65°; C7-C8-C9-C10 165°", "delta_e_kcal_per_mol": 0.00}
{"conformer": "2", "shape": "C1-C2-C4-C5 -174°; C2-C4-C5-C6 74°; C7-C8-C9-C10 165°", "delta_e_kcal_per_mol": 1.13}
{"conformer": "3", "shape": "C1-C2-C4-C5 -172°; C2-C4-C5-C6 75°; C7-C8-C9-C10 169°", "delta_e_kcal_per_mol": 2.47}
{"conformer": "4", "shape": "C1-C2-C4-C5 178°; C2-C4-C5-C6 -65°; C7-C8-C9-C10 -85°", "delta_e_kcal_per_mol": 2.64}

**CC(=O)C[C@H]1CC[C@@H](C(C)=O)C1=O**

{"conformer": "1", "shape": "C1-C2-C4-C5 169°; C2-C4-C5-C6 -64°; C7-C8-C9-C10 175°", "delta_e_kcal_per_mol": 0.00}
{"conformer": "2", "shape": "C1-C2-C4-C5 -174°; C2-C4-C5-C6 75°; C7-C8-C9-C10 -167°", "delta_e_kcal_per_mol": 0.80}
{"conformer": "3", "shape": "C1-C2-C4-C5 140°; C2-C4-C5-C6 169°; C7-C8-C9-C10 -167°", "delta_e_kcal_per_mol": 1.29}

**CC(=O)C[C@H]1CC[C@H](C=O)C1=O**

{"conformer": "1", "shape": "C1-C2-C4-C5 179°; C2-C4-C5-C6 -66°; C7-C8-C9-O10 7°", "delta_e_kcal_per_mol": 0.00}
{"conformer": "2", "shape": "C1-C2-C4-C5 -175°; C2-C4-C5-C6 73°; C7-C8-C9-O10 5°", "delta_e_kcal_per_mol": 1.08}
{"conformer": "3", "shape": "C1-C2-C4-C5 173°; C2-C4-C5-C6 -62°; C7-C8-C9-O10 -5°", "delta_e_kcal_per_mol": 1.36}

**CC(=O)C[C@H]1CC[C@@H](C=O)C1=O**

{"conformer": "1", "shape": "C1-C2-C4-C5 171°; C2-C4-C5-C6 -64°; C7-C8-C9-O10 -17°", "delta_e_kcal_per_mol": 0.00}
{"conformer": "2", "shape": "C1-C2-C4-C5 -173°; C2-C4-C5-C6 74°; C7-C8-C9-O10 -4°", "delta_e_kcal_per_mol": 1.13}
{"conformer": "3", "shape": "C1-C2-C4-C5 140°; C2-C4-C5-C6 169°; C7-C8-C9-O10 -4°", "delta_e_kcal_per_mol": 1.63}
{"conformer": "4", "shape": "C1-C2-C4-C5 -176°; C2-C4-C5-C6 74°; C7-C8-C9-O10 -4°", "delta_e_kcal_per_mol": 2.95}

**CC(=O)C[C@H]1CC[C@H](CC(C)=O)C1=O**

{"conformer": "1", "shape": "C1-C2-C4-C5 178°; C2-C4-C5-C6 -65°; C7-C8-C9-C10 -66°; C8-C9-C10-C11 -178°", "delta_e_kcal_per_mol": 0.00}
{"conformer": "2", "shape": "C1-C2-C4-C5 -176°; C2-C4-C5-C6 -66°; C7-C8-C9-C10 -66°; C8-C9-C10-C11 -176°", "delta_e_kcal_per_mol": 0.05}
{"conformer": "3", "shape": "C1-C2-C4-C5 179°; C2-C4-C5-C6 73°; C7-C8-C9-C10 -66°; C8-C9-C10-C11 -180°", "delta_e_kcal_per_mol": 1.07}
{"conformer": "4", "shape": "C1-C2-C4-C5 -172°; C2-C4-C5-C6 72°; C7-C8-C9-C10 73°; C8-C9-C10-C11 -172°", "delta_e_kcal_per_mol": 1.35}
{"conformer": "5", "shape": "C1-C2-C4-C5 175°; C2-C4-C5-C6 -65°; C7-C8-C9-C10 179°; C8-C9-C10-C11 -39°", "delta_e_kcal_per_mol": 2.30}